## Calculated bond dissociation enthalpies (gas phase, 298.15 K, ±0.02 eV)

### CC(=O)OC[SiH3]

| bond | radicals formed | bond dissociation enthalpy (eV) |
| --- | --- | --- |
| C-Si | [CH2]OC(C)=O + [SiH3] | 3.529 |
| C-O | CC([O])=O + [CH2][SiH3] | 3.551 |
| C-H | CC(=O)O[CH][SiH3] + [H] | 3.994 |
| Si-H | CC(=O)OC[SiH2] + [H] | 4.004 |
| C-O | C[C]=O + [O]C[SiH3] | 4.013 |
| C-C | [CH3] + O=[C]OC[SiH3] | 4.095 |
| C-H | [CH2]C(=O)OC[SiH3] + [H] | 4.264 |

### COC(=O)COC(C)=O

| bond | radicals formed | bond dissociation enthalpy (eV) |
| --- | --- | --- |
| C-O | [CH2]C(=O)OC + CC([O])=O | 3.593 |
| C-O | [CH3] + CC(=O)OCC([O])=O | 3.889 |
| C-C | CO[C]=O + [CH2]OC(C)=O | 3.946 |
| C-H | COC(=O)[CH]OC(C)=O + [H] | 4.039 |
| C-C | COC(=O)CO[C]=O + [CH3] | 4.168 |
| C-H | [CH2]C(=O)OCC(=O)OC + [H] | 4.284 |
| C-H | [CH2]OC(=O)COC(C)=O + [H] | 4.332 |
| C-O | C[O] + CC(=O)OC[C]=O | 4.357 |
| C-O | COC(=O)C[O] + C[C]=O | 4.416 |

### CSCOC(C)=O

| bond | radicals formed | bond dissociation enthalpy (eV) |
| --- | --- | --- |
| C-S | C[S] + [CH2]OC(C)=O | 3.118 |
| C-S | [CH3] + CC(=O)OC[S] | 3.185 |
| C-O | [CH2]SC + CC([O])=O | 3.488 |
| C-C | CSCO[C]=O + [CH3] | 4.082 |
| C-H | CS[CH]OC(C)=O + [H] | 4.101 |
| C-H | [CH2]SCOC(C)=O + [H] | 4.103 |
| C-O | CSC[O] + C[C]=O | 4.205 |
| C-H | [CH2]C(=O)OCSC + [H] | 4.273 |

### C#CC(C)OC(C)=O

| bond | radicals formed | bond dissociation enthalpy (eV) |
| --- | --- | --- |
| C-O | C#C[CH]C + CC([O])=O | 3.281 |
| C-C | C#C[CH]OC(C)=O + [CH3] | 3.431 |
| C-H | C#C[C](C)OC(C)=O + [H] | 3.869 |
| C-C | C#CC(C)O[C]=O + [CH3] | 4.091 |
| C-H | C#CC(C)OC([CH2])=O + [H] | 4.275 |
| C-O | C#CC(C)[O] + C[C]=O | 4.375 |
| C-H | C#CC([CH2])OC(C)=O + [H] | 4.488 |
| C-C | [C]#C + C[CH]OC(C)=O | 5.220 |
| C-H | [C]#CC(C)OC(C)=O + [H] | 5.785 |

### C=C(C)C(C)OC(C)=O

| bond | radicals formed | bond dissociation enthalpy (eV) |
| --- | --- | --- |
| C-C | C=C(C)[CH]OC(C)=O + [CH3] | 3.297 |
| C-O | C=C(C)[CH]C + CC([O])=O | 3.311 |
| C-H | C=C(C)[C](C)OC(C)=O + [H] | 3.750 |
| C-H | [CH2]C(=C)C(C)OC(C)=O + [H] | 3.848 |
| C-C | C=C(C)C(C)O[C]=O + [CH3] | 4.042 |
| C-C | C=[C]C + C[CH]OC(C)=O | 4.181 |
| C-H | [CH2]C(=O)OC(C)C(=C)C + [H] | 4.269 |
| C-O | C=C(C)C(C)[O] + C[C]=O | 4.347 |
| C-C | C=[C]C(C)OC(C)=O + [CH3] | 4.367 |
| C-H | [CH2]C(OC(C)=O)C(=C)C + [H] | 4.460 |
| C-H | [CH]=C(C)C(C)OC(C)=O + [H] | 4.861 |

### C=CCC(C)OC(C)=O

| bond | radicals formed | bond dissociation enthalpy (eV) |
| --- | --- | --- |
| C-C | [CH2]C=C + C[CH]OC(C)=O | 3.229 |
| C-H | C=C[CH]C(C)OC(C)=O + [H] | 3.770 |
| C-C | C=CC[CH]OC(C)=O + [CH3] | 3.916 |
| C-O | C=CC[CH]C + CC([O])=O | 3.929 |
| C-C | C=CCC(C)O[C]=O + [CH3] | 4.066 |
| C-H | [CH2]C(=O)OC(C)CC=C + [H] | 4.274 |
| C-H | C=CC[C](C)OC(C)=O + [H] | 4.321 |
| C-O | C=CCC(C)[O] + C[C]=O | 4.386 |
| C-C | [CH]=C + [CH2]C(C)OC(C)=O | 4.399 |
| C-H | [CH2]C(CC=C)OC(C)=O + [H] | 4.473 |
| C-H | C=[C]CC(C)OC(C)=O + [H] | 4.688 |
| C-H | [CH]=CCC(C)OC(C)=O + [H] | 4.821 |